Calculated enthalpies of isomers (gas phase, 298.15 K, ±0.9 kJ/mol):

C16H16OS:

isomer: relative enthalpy (kJ/mol)
C=C[C@@H](O/C=C/c1cccs1)c1ccc(C)cc1: 6
C=C[C@@H](O/C=C\c1cccs1)c1ccc(C)cc1: 0

C3H6O4S:

CC(=O)CS(=O)(=O)O: 0
O=C(OCS)C(O)O: 5
O=C(OCO)[C@@H](O)S: 3

C9H16O:

O[C@H]1CC[C@@H](C2CC2)CC1: 2
O[C@H]1CC[C@H](C2CC2)CC1: 0

C8H12O:

C[C@@H]1CCC=C1[C@@H]1CO1: 3
C[C@@H]1CCC=C1[C@H]1CO1: 0

C9H15NO:

CC(=O)/C=C(/C1CC1)N(C)C: 2
CC(=O)/C=C(\C1CC1)N(C)C: 0

C7H9N5O:

C[C@@H](c1cnncn1)[C@@H](C#N)NO: 0
C[C@@H](c1cnncn1)[C@H](C#N)NO: 1

C13H15NO2:

CC(=O)N/C=C/[C@@H]1C[C@H]1Oc1ccccc1: 9
CC(=O)N/C=C\[C@@H]1C[C@@H]1Oc1ccccc1: 10
CC(=O)N/C=C/[C@@H]1C[C@@H]1Oc1ccccc1: 8
CC(=O)N/C=C\[C@@H]1C[C@H]1Oc1ccccc1: 0

C6H8ClNO2:

NC(=O)C/C=C\C(=O)CCl: 0
NC(=O)C/C=C/C(=O)CCl: 6